Calculated conformers (gas phase, atoms numbered as in the SMILES, hydrogens last, from a machine-learned potential, ±0.4 kJ/mol):

C1CC[C@H]2CCCO[C@H]3CCNC[C@@]23OC1:

conformer	shape	ΔE (kJ/mol)
1	differs in other angles	0.0
2	differs in other angles	1.7
3	differs in other angles	3.6
4	differs in other angles	5.4
5	differs in other angles	22.3

C1CC[C@H]2CCCO[C@@H]3CCNC[C@]23OC1:

conformer	shape	ΔE (kJ/mol)
1	O8 on C9 axial; O15 on C14 axial; C4 on C14 equatorial	0.0
2	O8 on C9 axial; O15 on C14 axial; C4 on C14 equatorial	18.7
3	O8 on C9 equatorial; O15 on C14 equatorial; C4 on C14 axial	28.0

C1CC[C@H]2CCCO[C@@H]3CCNC[C@@]23OC1:

conformer	shape	ΔE (kJ/mol)
1	O8 on C9 equatorial; O15 on C14 axial; C4 on C14 equatorial	0.0
2	O8 on C9 equatorial; O15 on C14 axial; C4 on C14 equatorial	17.5
3	differs in other angles	20.9

CS(=O)(=O)c1ccc(C(N)=O)o1:

conformer	shape	ΔE (kJ/mol)
1	C1-S2-C5-C6 -107°; C7-C8-C9-N10 -176°; C8-C9-N10-H18 174°	0.0
2	C1-S2-C5-C6 120°; C7-C8-C9-N10 18°; C8-C9-N10-H18 174°	14.5